Enthalpies of isomers of C13H18F6O2 (computed, gas phase, 298.15 K, ±0.013 eV)

{"isomer": "FC(F)(F)O[C@H]1CCCC[C@@H]2C[C@H](C(F)(F)F)OC[C@H]2C1", "delta_h_relative_to_the_lowest_isomer_listed_ev": 0.033}
{"isomer": "FC(F)(F)O[C@H]1CCCC[C@H]2C[C@H](C(F)(F)F)OC[C@@H]2C1", "delta_h_relative_to_the_lowest_isomer_listed_ev": 0.018}
{"isomer": "FC(F)(F)O[C@H]1CCCC[C@H]2C[C@H](C(F)(F)F)OC[C@H]2C1", "delta_h_relative_to_the_lowest_isomer_listed_ev": 0.010}
{"isomer": "FC(F)(F)O[C@H]1CCCC[C@H]2C[C@@H](C(F)(F)F)OC[C@@H]2C1", "delta_h_relative_to_the_lowest_isomer_listed_ev": 0.000}